Reaction thermochemistry, calculated (gas phase, 298.15 K, machine-learned potential, ±0.8 kcal/mol):

reaction	heat of reaction (kcal/mol)	ΔG (kcal/mol)
CC(C)(C)CCCCC(C)(C)C + chlorine, ClCl = CC(C)(C)CCCCC(C)(C)CCl + hydrogen chloride, Cl	-28.7	-28.5
CC(C)(C)CCCCC(C)(C)C + chlorine, ClCl = CC(C)(C)CCCC(Cl)C(C)(C)C + hydrogen chloride, Cl	-31.2	-30.5
CC(C)(C)CCCCC(C)(C)C + methane, C = neopentane, CC(C)(C)C + CCCCC(C)(C)C	1.6	0.1
CC(C)(C)CCCCC(C)(C)C + methane, C = isobutane, CC(C)C + CCCCCC(C)(C)C	4.3	1.6
OCCCC(O)C(O)OC(F)(F)F = C=CCC(O)C(O)OC(F)(F)F + water, O	8.5	-2.9
OCCCC(O)C(O)OC(F)(F)F + chlorine, ClCl = OCCCC(O)(Cl)C(O)OC(F)(F)F + hydrogen chloride, Cl	-34.0	-32.1
OCCCC(O)C(O)OC(F)(F)F = O=C(OC(F)(F)F)C(O)CCCO + hydrogen, [H][H]	12.2	4.1
OCCCC(O)C(O)OC(F)(F)F = OCCCC=C(O)OC(F)(F)F + water, O	15.8	3.7
O=C(O)c1noc(O)n1 + methanol, CO = COC(=O)c1noc(O)n1 + water, O	-5.5	-4.3
O=C(O)c1noc(O)n1 = Oc1ncno1 + carbon dioxide, O=C=O	-11.3	-21.8
O=C(O)c1noc(O)n1 + methylamine, CN = CNC(=O)c1noc(O)n1 + water, O	-11.3	-10.8
CC(=O)c1cccc(C=CC=O)c1 + chlorine, ClCl = CC(=O)c1cc(C=CC=O)ccc1Cl + hydrogen chloride, Cl	-25.0	-24.2
CC(=O)c1cccc(C=CC=O)c1 + methane, C = formaldehyde, C=O + CC=Cc1cccc(C(C)=O)c1	12.9	11.4
CC(=O)c1cccc(C=CC=O)c1 + water, O = CC(O)(O)c1cccc(C=CC=O)c1	-3.5	8.3
CC(=O)c1cccc(C=CC=O)c1 + hydrogen, [H][H] = CC(=O)c1cccc(C=CCO)c1	-13.5	-5.0
CC(=O)OCC(=O)C=CCCN + hydrogen, [H][H] = CC(=O)OCC(O)C=CCCN	-14.7	-5.6
CC(=O)OCC(=O)C=CCCN + water, O = CC(=O)OCC(=O)C(O)CCCN	-9.5	2.3
CC(=O)OCC(=O)C=CCCN + 1,3-butadiene, C=CC=C = CC(=O)OCC(=O)C1CC=CCC1CCN	-37.3	-22.0
CC(=O)OCC(=O)C=CCCN + hydroxylamine, NO = CC(=O)OCC(C=CCCN)=NO + water, O	-8.8	-7.1
C=CC1C=CC(S)C=C1 + bromine, BrBr = C=CC1C=CC(S)C(Br)C1Br	-26.6	-14.8
C=CC1C=CC(S)C=C1 + hydrogen bromide, Br = C=CC1C=CC(S)C(Br)C1	-15.8	-4.4
C=CC1C=CC(S)C=C1 + chlorine, ClCl = C=CC1C=CC(S)(Cl)C=C1 + hydrogen chloride, Cl	-28.5	-27.7
C=CC1C=CC(S)C=C1 + hydrogen bromide, Br = SC1C=CC(CCBr)C=C1	-17.4	-6.5
CC(=O)Nc1cccc2ccc([N+](=O)[O-])cc12 + 3 hydrogen, [H][H] = CC(=O)Nc1cccc2ccc(N)cc12 + 2 water, O	-109.1	-105.9
CC(=O)Nc1cccc2ccc([N+](=O)[O-])cc12 + nitric acid, O[N+](=O)[O-] = CC(=O)Nc1cccc2ccc([N+](=O)[O-])c([N+](=O)[O-])c12 + water, O	-16.0	-13.8
CC(=O)Nc1cccc2ccc([N+](=O)[O-])cc12 + chlorine, ClCl = O=C(CCl)Nc1cccc2ccc([N+](=O)[O-])cc12 + hydrogen chloride, Cl	-26.8	-25.5
CC(=O)Nc1cccc2ccc([N+](=O)[O-])cc12 + methane, C = ethane, CC + O=CNc1cccc2ccc([N+](=O)[O-])cc12	9.0	8.8
COc1ccc(C=NOC(=O)CC2CC2)cc1 + nitric acid, O[N+](=O)[O-] = COc1ccc(C=NOC(=O)CC2CC2)c([N+](=O)[O-])c1 + water, O	-25.9	-24.1
COc1ccc(C=NOC(=O)CC2CC2)cc1 + chlorine, ClCl = O=C(CC1CC1)ON=Cc1ccc(OCCl)cc1 + hydrogen chloride, Cl	-29.7	-28.8
COc1ccc(C=NOC(=O)CC2CC2)cc1 + nitric acid, O[N+](=O)[O-] = COc1ccc(C=NOC(=O)CC2CC2)cc1[N+](=O)[O-] + water, O	-23.8	-22.3
COc1ccc(C=NOC(=O)CC2CC2)cc1 + hydrogen, [H][H] = CCCCC(=O)ON=Cc1ccc(OC)cc1	-36.9	-28.9